## Calculated conformers (isolated molecules, atoms numbered as in the SMILES, hydrogens last, from a machine-learned potential, ±0.004 eV)

### C[C@H]1[C@@H]2CC[C@]12CC(=O)[C@H]1CCC[C@@H](OC(F)(F)F)CC1

| conformer | shape | energy above the lowest (eV) |
| --- | --- | --- |
| 1 | C5-C6-C7-C8 -74°; C6-C7-C8-O9 -15°; C7-C8-C10-C11 145°; C13-C14-O15-C16 -123°; C14-O15-C16-F17 -59° | 0.000 |
| 2 | C5-C6-C7-C8 -84°; C6-C7-C8-O9 -107°; C7-C8-C10-C11 66°; C13-C14-O15-C16 -122°; C14-O15-C16-F17 62° | 0.019 |
| 3 | C5-C6-C7-C8 -78°; C6-C7-C8-O9 13°; C7-C8-C10-C11 177°; C13-C14-O15-C16 -112°; C14-O15-C16-F17 59° | 0.030 |
| 4 | C5-C6-C7-C8 97°; C6-C7-C8-O9 110°; C7-C8-C10-C11 169°; C13-C14-O15-C16 -112°; C14-O15-C16-F17 -61° | 0.033 |
| 5 | C5-C6-C7-C8 60°; C6-C7-C8-O9 6°; C7-C8-C10-C11 -64°; C13-C14-O15-C16 -130°; C14-O15-C16-F17 -58° | 0.070 |

### O=C(Nc1ccc2ccccc2c1)[C@H]1CCCCNC1

| conformer | shape | energy above the lowest (eV) |
| --- | --- | --- |
| 1 | O1-C2-N3-C4 0°; C2-N3-C4-C5 -179°; O1-C2-C14-C15 -52° | 0.000 |
| 2 | O1-C2-N3-C4 2°; C2-N3-C4-C5 -6°; O1-C2-C14-C15 -61° | 0.030 |
| 3 | O1-C2-N3-C4 2°; C2-N3-C4-C5 179°; O1-C2-C14-C15 -63° | 0.046 |
| 4 | O1-C2-N3-C4 -2°; C2-N3-C4-C5 -178°; O1-C2-C14-C15 -51° | 0.047 |
| 5 | O1-C2-N3-C4 -1°; C2-N3-C4-C5 2°; O1-C2-C14-C15 -57° | 0.074 |

### C=C(C)C(CC(F)(F)F)(OC)OC

| conformer | shape | energy above the lowest (eV) |
| --- | --- | --- |
| 1 | C1-C2-C4-C5 -123°; C2-C4-C5-C6 61°; C4-C5-C6-F7 -64°; C2-C4-O10-C11 -59°; C2-C4-O12-C13 179° | 0.000 |
| 2 | C1-C2-C4-C5 -74°; C2-C4-C5-C6 -61°; C4-C5-C6-F7 -178°; C2-C4-O10-C11 -180°; C2-C4-O12-C13 63° | 0.046 |
| 3 | C1-C2-C4-C5 -100°; C2-C4-C5-C6 48°; C4-C5-C6-F7 49°; C2-C4-O10-C11 176°; C2-C4-O12-C13 69° | 0.098 |
| 4 | C1-C2-C4-C5 -108°; C2-C4-C5-C6 -133°; C4-C5-C6-F7 -175°; C2-C4-O10-C11 -62°; C2-C4-O12-C13 179° | 0.129 |
| 5 | C1-C2-C4-C5 -90°; C2-C4-C5-C6 -52°; C4-C5-C6-F7 67°; C2-C4-O10-C11 -68°; C2-C4-O12-C13 -178° | 0.145 |

### CS/C=C(/CN)[C@H]1CC[C@H]2CCCCCC(C=O)(C=O)[C@H]21

| conformer | shape | energy above the lowest (eV) |
| --- | --- | --- |
| 1 | C1-S2-C3-C4 -146°; C3-C4-C5-N6 -19°; C4-C5-N6-H28 -80°; C3-C4-C7-C8 -30°; C15-C16-C17-O18 -83° | 0.000 |
| 2 | C1-S2-C3-C4 152°; C3-C4-C5-N6 -101°; C4-C5-N6-H28 49°; C3-C4-C7-C8 164°; C15-C16-C17-O18 -55° | 0.033 |
| 3 | C1-S2-C3-C4 -144°; C3-C4-C5-N6 108°; C4-C5-N6-H28 -69°; C3-C4-C7-C8 -30°; C15-C16-C17-O18 -84° | 0.036 |
| 4 | C1-S2-C3-C4 -165°; C3-C4-C5-N6 14°; C4-C5-N6-H28 75°; C3-C4-C7-C8 156°; C15-C16-C17-O18 106° | 0.087 |
| 5 | C1-S2-C3-C4 153°; C3-C4-C5-N6 2°; C4-C5-N6-H28 -69°; C3-C4-C7-C8 167°; C15-C16-C17-O18 -44° | 0.095 |

### CS/C=C(/CN)[C@H]1CC[C@@H]2CCCCCC(C=O)(C=O)[C@H]21

| conformer | shape | energy above the lowest (eV) |
| --- | --- | --- |
| 1 | C1-S2-C3-C4 -149°; C3-C4-C5-N6 -21°; C4-C5-N6-H28 162°; C3-C4-C7-C8 -32°; C15-C16-C17-O18 -75° | 0.000 |
| 2 | C1-S2-C3-C4 -150°; C3-C4-C5-N6 -21°; C4-C5-N6-H28 162°; C3-C4-C7-C8 -34°; C15-C16-C17-O18 -76° | 0.097 |
| 3 | C1-S2-C3-C4 153°; C3-C4-C5-N6 -99°; C4-C5-N6-H28 50°; C3-C4-C7-C8 163°; C15-C16-C17-O18 -109° | 0.141 |
| 4 | C1-S2-C3-C4 154°; C3-C4-C5-N6 2°; C4-C5-N6-H28 164°; C3-C4-C7-C8 147°; C15-C16-C17-O18 66° | 0.150 |
| 5 | C1-S2-C3-C4 152°; C3-C4-C5-N6 109°; C4-C5-N6-H28 -78°; C3-C4-C7-C8 169°; C15-C16-C17-O18 29° | 0.202 |

### CS/C=C(\CN)[C@H]1CC[C@H]2CCCCCC(C=O)(C=O)[C@H]21

| conformer | shape | energy above the lowest (eV) |
| --- | --- | --- |
| 1 | C1-S2-C3-C4 167°; C3-C4-C5-N6 -160°; C4-C5-N6-H28 80°; C3-C4-C7-C8 -27°; C15-C16-C17-O18 -79°; hydrogen bond N6-H···O18 2.18 Å | 0.000 |
| 2 | C1-S2-C3-C4 172°; C3-C4-C5-N6 103°; C4-C5-N6-H28 175°; C3-C4-C7-C8 -25°; C15-C16-C17-O18 -76° | 0.042 |
| 3 | C1-S2-C3-C4 167°; C3-C4-C5-N6 -161°; C4-C5-N6-H28 -60°; C3-C4-C7-C8 -27°; C15-C16-C17-O18 -79°; hydrogen bond N6-H···O18 2.23 Å | 0.088 |
| 4 | C1-S2-C3-C4 -176°; C3-C4-C5-N6 -20°; C4-C5-N6-H28 62°; C3-C4-C7-C8 -27°; C15-C16-C17-O18 -78° | 0.096 |
| 5 | C1-S2-C3-C4 154°; C3-C4-C5-N6 -107°; C4-C5-N6-H28 79°; C3-C4-C7-C8 -35°; C15-C16-C17-O18 87° | 0.133 |